**Conformers of Cc1ccc(CC(=S)C(=O)O)cc1, computed (gas phase, atoms numbered as in the SMILES, hydrogens last, ±0.4 kJ/mol)**

{"conformer": "1", "shape": "C4-C5-C6-C7 86°; C5-C6-C7-S8 -96°; C6-C7-C9-O10 9°; C7-C9-O11-H21 -2°", "energy_above_the_lowest_kj_per_mol": 0.0}
{"conformer": "2", "shape": "C4-C5-C6-C7 81°; C5-C6-C7-S8 -97°; C6-C7-C9-O10 8°; C7-C9-O11-H21 -1°", "energy_above_the_lowest_kj_per_mol": 0.1}
{"conformer": "3", "shape": "C4-C5-C6-C7 -88°; C5-C6-C7-S8 95°; C6-C7-C9-O10 -8°; C7-C9-O11-H21 1°", "energy_above_the_lowest_kj_per_mol": 0.1}